Computed proton affinities (isolated molecules, 298.15 K, from a machine-learned potential, ±0.03 eV)

CCc1cc(O)sc1COc1ccns1:

ion formed: atom | proton affinity (eV)
CCc1cc(O)sc1COc1cc[nH+]s1: N | 9.860
CCc1cc([OH2+])sc1COc1ccns1: O | 7.461

CCc1cc(OC(F)(F)F)c(OC)c2nnncc12:

CCc1cc(OC(F)(F)F)c(OC)c2n[nH+]ncc12: N | 9.591
CCc1cc(OC(F)(F)F)c(OC)c2[nH+]nncc12: N | 9.491
CCc1cc(OC(F)(F)F)c(OC)c2nn[nH+]cc12: N | 9.472
CCc1cc(OC(F)(F)F)c([OH+]C)c2nnncc12: O | 8.286
CCc1cc([OH+]C(F)(F)F)c(OC)c2nnncc12: O | 7.377

CCc1ccc(C(=O)OC2(CO)OCC(CO)CO2)cc1:

CCc1ccc(C(=O)OC2(CO)OCC(CO)C[OH+]2)cc1: O | 9.144

CCc1ccc(C(=O)Oc2ccc3ccc(C(C)(C)C)cc3c2)o1:

CCc1ccc(C(=[OH+])Oc2ccc3ccc(C(C)(C)C)cc3c2)o1: O | 9.230
CCc1ccc(C(=O)[OH+]c2ccc3ccc(C(C)(C)C)cc3c2)o1: O | 8.357